Electron affinities of radicals, computed (isolated molecules, 298.15 K, ±0.6 kcal/mol):

radical	anion	electron affinity (kcal/mol)
[NH]Cc1cccc(NCC(F)(F)F)c1	[NH-]Cc1cccc(NCC(F)(F)F)c1	27.0
NCc1cccc([N]CC(F)(F)F)c1	NCc1cccc([N-]CC(F)(F)F)c1	50.5